Conformers (calculated, gas phase, atoms numbered as in the SMILES, hydrogens last, machine-learned potential, ±0.004 eV):

O=C[C@@H]1CC[C@H](CCO)C[C@@H]1C(=O)O:

conformer: shape, ΔE (eV)
1: O1-C2-C3-C4 125°; C5-C6-C7-C8 60°; C6-C7-C8-O9 56°; C7-C8-O9-H26 176°; C10-C11-C12-O13 -159°; C2 on C3 axial; C7 on C6 equatorial; C12 on C11 equatorial, 0.000
2: O1-C2-C3-C4 130°; C5-C6-C7-C8 62°; C6-C7-C8-O9 56°; C7-C8-O9-H26 64°; C10-C11-C12-O13 19°; C2 on C3 axial; C7 on C6 equatorial; C12 on C11 equatorial, 0.008
3: O1-C2-C3-C4 124°; C5-C6-C7-C8 61°; C6-C7-C8-O9 55°; C7-C8-O9-H26 65°; C10-C11-C12-O13 -158°; C2 on C3 axial; C7 on C6 equatorial; C12 on C11 equatorial, 0.010
4: O1-C2-C3-C4 123°; C5-C6-C7-C8 173°; C6-C7-C8-O9 -173°; C7-C8-O9-H26 -64°; C10-C11-C12-O13 -157°; C2 on C3 axial; C7 on C6 equatorial; C12 on C11 equatorial, 0.039
5: O1-C2-C3-C4 124°; C5-C6-C7-C8 63°; C6-C7-C8-O9 173°; C7-C8-O9-H26 176°; C10-C11-C12-O13 -158°; C2 on C3 axial; C7 on C6 equatorial; C12 on C11 equatorial, 0.043

O=C[C@@H]1CC[C@H](CCO)C[C@H]1C(=O)O:

1: O1-C2-C3-C4 114°; C5-C6-C7-C8 -180°; C6-C7-C8-O9 -55°; C7-C8-O9-H26 -179°; C10-C11-C12-O13 96°; C2 on C3 equatorial; C7 on C6 axial; C12 on C11 equatorial, 0.000
2: O1-C2-C3-C4 134°; C5-C6-C7-C8 173°; C6-C7-C8-O9 -173°; C7-C8-O9-H26 -176°; C10-C11-C12-O13 133°; C2 on C3 axial; C7 on C6 equatorial; C12 on C11 axial, 0.016
3: O1-C2-C3-C4 113°; C5-C6-C7-C8 61°; C6-C7-C8-O9 56°; C7-C8-O9-H26 65°; C10-C11-C12-O13 99°; C2 on C3 equatorial; C7 on C6 axial; C12 on C11 equatorial, 0.025
4: O1-C2-C3-C4 -12°; C5-C6-C7-C8 172°; C6-C7-C8-O9 -179°; C7-C8-O9-H26 59°; C10-C11-C12-O13 -8°; C2 on C3 axial; C7 on C6 equatorial; C12 on C11 axial, 0.071
5: O1-C2-C3-C4 -1°; C5-C6-C7-C8 180°; C6-C7-C8-O9 80°; C7-C8-O9-H26 177°; C10-C11-C12-O13 94°; C2 on C3 equatorial; C7 on C6 axial; C12 on C11 equatorial, 0.091